# Conformers of CC[C@@]1([C@@H](CO)C(=O)OC)OCSC[C@H]1O, calculated (isolated molecules, atoms numbered as in the SMILES, hydrogens last, ±0.1 kcal/mol)

| conformer | shape | energy above the lowest (kcal/mol) |
| --- | --- | --- |
| 1 | C1-C2-C3-C4 -60°; C2-C3-C4-C5 -171°; C3-C4-C5-O6 -64°; C4-C5-O6-H25 34°; C3-C4-C7-O8 -63°; C2 on C3 axial; C4 on C3 equatorial; O16 on C15 equatorial; hydrogen bond O6-H···O11 1.95 Å; hydrogen bond O16-H···O8 1.82 Å | 0.00 |
| 2 | C1-C2-C3-C4 50°; C2-C3-C4-C5 60°; C3-C4-C5-O6 -179°; C4-C5-O6-H25 -77°; C3-C4-C7-O8 -100°; C2 on C3 axial; C4 on C3 equatorial; O16 on C15 equatorial | 2.92 |
| 3 | C1-C2-C3-C4 47°; C2-C3-C4-C5 66°; C3-C4-C5-O6 -176°; C4-C5-O6-H25 70°; C3-C4-C7-O8 88°; C2 on C3 axial; C4 on C3 equatorial; O16 on C15 equatorial; hydrogen bond O16-H···O8 2.10 Å | 3.96 |
| 4 | C1-C2-C3-C4 73°; C2-C3-C4-C5 79°; C3-C4-C5-O6 -166°; C4-C5-O6-H25 72°; C3-C4-C7-O8 -89°; C2 on C3 equatorial; C4 on C3 axial; O16 on C15 axial | 4.26 |
| 5 | C1-C2-C3-C4 -58°; C2-C3-C4-C5 -174°; C3-C4-C5-O6 -167°; C4-C5-O6-H25 -173°; C3-C4-C7-O8 -72°; hydrogen bond O16-H···O8 1.81 Å | 5.76 |